Vibrations of CC(C)(C)C[C@H](O)Br, C6H13BrO (computed, gas phase, harmonic)

Frequencies (harmonic, cm-1): 40, 109, 144, 209, 232, 268, 290, 300, 316, 342, 390, 408, 416, 449, 498, 678, 771, 880, 935, 950, 955, 964, 1005, 1053, 1073, 1136, 1172, 1240, 1269, 1287, 1296, 1344, 1366, 1401, 1404, 1431, 1451, 1473, 1487, 1493, 1495, 1512, 1516, 1526, 3023, 3026, 3033, 3046, 3090, 3097, 3099, 3102, 3105, 3108, 3110, 3144, 3823
Zero-point energy: 483 kJ/mol
Entropy at 298.15 K (vibrations below 60 cm^-1 counted as 60): 415.3 J/(mol K)
Rotational constants (GHz): 2.794, 0.613, 0.572